Conformers, calculated (gas phase, atoms numbered as in the SMILES, hydrogens last, ±0.004 eV)

COCCNC(=O)[C@H](N)C(=O)O

conformer: shape | energy above the lowest (eV)
1: C1-O2-C3-C4 175°; O2-C3-C4-N5 -62°; C3-C4-N5-C6 -102°; C4-N5-C6-O7 -5°; N5-C6-C8-N9 -3°; hydrogen bond N5-H···N9 2.14 Å; hydrogen bond N9-H···O11 2.13 Å; hydrogen bond O12-H···O7 1.73 Å | 0.000
2: C1-O2-C3-C4 -177°; O2-C3-C4-N5 64°; C3-C4-N5-C6 92°; C4-N5-C6-O7 3°; N5-C6-C8-N9 -2°; hydrogen bond N5-H···N9 2.15 Å; hydrogen bond N9-H···O11 2.14 Å; hydrogen bond O12-H···O7 1.74 Å | 0.012
3: C1-O2-C3-C4 -170°; O2-C3-C4-N5 61°; C3-C4-N5-C6 118°; C4-N5-C6-O7 8°; N5-C6-C8-N9 175°; hydrogen bond N5-H···O11 2.11 Å; hydrogen bond N9-H···O7 2.05 Å; hydrogen bond O12-H···N9 1.86 Å | 0.033
4: C1-O2-C3-C4 74°; O2-C3-C4-N5 56°; C3-C4-N5-C6 -100°; C4-N5-C6-O7 -8°; N5-C6-C8-N9 -3°; hydrogen bond N5-H···N9 2.11 Å; hydrogen bond N9-H···O11 2.14 Å; hydrogen bond O12-H···O7 1.73 Å | 0.063
5: C1-O2-C3-C4 -84°; O2-C3-C4-N5 179°; C3-C4-N5-C6 -85°; C4-N5-C6-O7 -3°; N5-C6-C8-N9 -3°; hydrogen bond N5-H···N9 2.13 Å; hydrogen bond N9-H···O11 2.14 Å; hydrogen bond O12-H···O7 1.74 Å | 0.107

COCCNC(=O)[C@H](N)C(C)=O

1: C1-O2-C3-C4 175°; O2-C3-C4-N5 -63°; C3-C4-N5-C6 -116°; C4-N5-C6-O7 -3°; N5-C6-C8-N9 6°; hydrogen bond N5-H···N9 2.11 Å; hydrogen bond N9-H···O12 2.09 Å | 0.000
2: C1-O2-C3-C4 175°; O2-C3-C4-N5 -63°; C3-C4-N5-C6 -112°; C4-N5-C6-O7 -3°; N5-C6-C8-N9 6°; hydrogen bond N5-H···N9 2.11 Å; hydrogen bond N9-H···O12 2.09 Å | 0.001
3: C1-O2-C3-C4 -177°; O2-C3-C4-N5 62°; C3-C4-N5-C6 112°; C4-N5-C6-O7 3°; N5-C6-C8-N9 15°; hydrogen bond N5-H···N9 2.13 Å; hydrogen bond N9-H···O12 2.07 Å | 0.003
4: C1-O2-C3-C4 74°; O2-C3-C4-N5 58°; C3-C4-N5-C6 -94°; C4-N5-C6-O7 -10°; N5-C6-C8-N9 23°; hydrogen bond N9-H···O12 2.09 Å | 0.018
5: C1-O2-C3-C4 -72°; O2-C3-C4-N5 -54°; C3-C4-N5-C6 -153°; C4-N5-C6-O7 3°; N5-C6-C8-N9 17°; hydrogen bond N9-H···O12 2.07 Å | 0.070

COCCNC(=O)[C@H](N)C(F)(F)F

1: C1-O2-C3-C4 177°; O2-C3-C4-N5 -62°; C3-C4-N5-C6 -91°; C4-N5-C6-O7 -6°; N5-C6-C8-N9 -23° | 0.000
2: C1-O2-C3-C4 178°; O2-C3-C4-N5 -60°; C3-C4-N5-C6 -125°; C4-N5-C6-O7 -1°; N5-C6-C8-N9 -19° | 0.004
3: C1-O2-C3-C4 -178°; O2-C3-C4-N5 60°; C3-C4-N5-C6 120°; C4-N5-C6-O7 3°; N5-C6-C8-N9 -16° | 0.007
4: C1-O2-C3-C4 -174°; O2-C3-C4-N5 61°; C3-C4-N5-C6 105°; C4-N5-C6-O7 10°; N5-C6-C8-N9 177°; hydrogen bond N9-H···O7 2.06 Å | 0.012
5: C1-O2-C3-C4 174°; O2-C3-C4-N5 -62°; C3-C4-N5-C6 -97°; C4-N5-C6-O7 -10°; N5-C6-C8-N9 21° | 0.015

COCCNC(=O)[C@H](N)CCO

1: C1-O2-C3-C4 -178°; O2-C3-C4-N5 -179°; C3-C4-N5-C6 -85°; C4-N5-C6-O7 1°; N5-C6-C8-N9 -13°; hydrogen bond N5-H···N9 2.10 Å; hydrogen bond O12-H···O7 1.79 Å | 0.000
2: C1-O2-C3-C4 75°; O2-C3-C4-N5 52°; C3-C4-N5-C6 150°; C4-N5-C6-O7 1°; N5-C6-C8-N9 -154°; hydrogen bond O12-H···N9 1.97 Å | 0.018
3: C1-O2-C3-C4 81°; O2-C3-C4-N5 58°; C3-C4-N5-C6 91°; C4-N5-C6-O7 14°; N5-C6-C8-N9 -153°; hydrogen bond O12-H···N9 1.97 Å | 0.025
4: C1-O2-C3-C4 -77°; O2-C3-C4-N5 -58°; C3-C4-N5-C6 -78°; C4-N5-C6-O7 -9°; N5-C6-C8-N9 13°; hydrogen bond O12-H···N9 2.13 Å | 0.035
5: C1-O2-C3-C4 179°; O2-C3-C4-N5 -57°; C3-C4-N5-C6 -149°; C4-N5-C6-O7 6°; N5-C6-C8-N9 -143°; hydrogen bond O12-H···O7 1.99 Å | 0.036